## Dissociation curves (calculated, isolated molecules, molecules kept rigid in the shapes that they have in contact, zero with the same shapes far apart, ±0.4 kJ/mol)

### [Cl-] (chloride) and CCl (chloromethane), Cl···C

distance (Å),energy (kJ/mol)
2.73,-34.5
2.93,-44.3
3.13,-46.7
3.33,-45.3
3.53,-42.3
3.83,-36.9
4.13,-31.9
4.63,-25.0
5.13,-19.9
6.13,-13.4
7.13,-9.7
9.13,-5.9

### CF (fluoromethane) and CC(C)(C)C (neopentane), C···C

distance (Å),energy (kJ/mol)
3.44,-3.4
3.64,-6.3
3.84,-7.0
4.04,-6.6
4.24,-5.8
4.54,-4.5
4.84,-3.3
5.34,-2.0
5.84,-1.2
6.84,-0.5
7.84,-0.2
9.84,-0.1

### Cl (hydrogen chloride) and CC#N (acetonitrile), Cl···N

distance (Å),energy (kJ/mol)
2.89,-10.8
3.09,-22.0
3.29,-24.4
3.49,-23.0
3.69,-20.2
3.99,-15.8
4.29,-12.1
4.79,-7.9
5.29,-5.4
6.29,-2.8
7.29,-1.6
9.29,-0.8

### O=C(S)[C@@H]1CO1 and F (hydrogen fluoride), O···H

distance (Å),energy (kJ/mol)
1.31,-5.7
1.51,-34.0
1.71,-39.7
1.91,-36.8
2.11,-31.3
2.41,-22.9
2.71,-16.2
3.21,-9.2
3.71,-5.3
4.71,-2.0
5.71,-0.8
7.71,-0.2

### CCOC(C)=O (ethyl acetate) and CNC(C)=O (N-methylacetamide), O···H

distance (Å),energy (kJ/mol)
1.59,-11.9
1.79,-25.9
1.99,-29.0
2.19,-27.4
2.39,-24.1
2.69,-18.7
2.99,-14.2
3.49,-9.0
3.99,-6.0
4.99,-3.0
5.99,-1.7
7.99,-0.7

### NCC[SiH2]O and C1CCOC1 (tetrahydrofuran), H···O

distance (Å),energy (kJ/mol)
1.36,-6.1
1.56,-31.7
1.76,-37.0
1.96,-34.4
2.16,-29.3
2.46,-21.5
2.76,-15.4
3.26,-8.9
3.76,-5.4
4.76,-2.3
5.76,-1.2
7.76,-0.4